## Vibrations, computed (gas phase, harmonic)

### CC(C)CN(C)c1nc(Br)ns1, C7H12BrN3S

Frequencies (harmonic, cm-1): 41, 46, 63, 109, 140, 162, 186, 223, 243, 253, 274, 279, 314, 328, 370, 407, 428, 510, 601, 618, 685, 729, 795, 830, 888, 919, 935, 962, 980, 1004, 1118, 1144, 1161, 1184, 1207, 1231, 1276, 1329, 1344, 1358, 1381, 1409, 1410, 1429, 1457, 1480, 1486, 1493, 1498, 1502, 1512, 1515, 1517, 1611, 3012, 3016, 3031, 3034, 3037, 3081, 3104, 3109, 3113, 3117, 3123, 3134
Zero-point energy: 504 kJ/mol
Entropy at 298.15 K (vibrations below 60 cm^-1 counted as 60): 490.0 J/(mol K)
Rotational constants (GHz): 0.926, 0.325, 0.258

### CC(=O)/C=C/[C@H](O)[SiH3], C5H10O2Si

Frequencies (harmonic, cm-1): 41, 82, 124, 126, 149, 157, 226, 262, 303, 333, 393, 525, 567, 590, 640, 693, 735, 865, 904, 930, 952, 959, 962, 987, 1013, 1047, 1126, 1153, 1198, 1289, 1311, 1330, 1378, 1397, 1473, 1484, 1674, 1756, 2259, 2271, 2279, 2985, 3041, 3110, 3155, 3167, 3181, 3799
Zero-point energy: 361 kJ/mol
Entropy at 298.15 K (vibrations below 60 cm^-1 counted as 60): 421.8 J/(mol K)
Rotational constants (GHz): 3.405, 0.743, 0.676

### C=C(OCC(=O)O)c1cccc2nn(CCl)nc12, C11H10ClN3O3

Frequencies (harmonic, cm-1): 33, 40, 68, 78, 83, 97, 123, 179, 198, 213, 261, 284, 296, 325, 350, 399, 480, 495, 524, 564, 571, 600, 627, 657, 669, 677, 707, 722, 767, 769, 807, 822, 827, 836, 897, 901, 927, 967, 970, 990, 1028, 1038, 1049, 1063, 1116, 1168, 1192, 1242, 1247, 1274, 1306, 1330, 1344, 1353, 1372, 1393, 1397, 1414, 1430, 1441, 1476, 1484, 1494, 1551, 1614, 1658, 1686, 1839, 3043, 3113, 3130, 3185, 3191, 3204, 3211, 3223, 3278, 3508
Zero-point energy: 544 kJ/mol
Entropy at 298.15 K (vibrations below 60 cm^-1 counted as 60): 529.7 J/(mol K)
Rotational constants (GHz): 0.404, 0.348, 0.200

### CC(=O)NCNC(=O)CON=O, C5H9N3O4

Frequencies (harmonic, cm-1): 17, 24, 39, 45, 68, 90, 150, 165, 200, 257, 332, 347, 402, 419, 484, 508, 561, 611, 618, 635, 648, 734, 800, 840, 919, 1010, 1031, 1060, 1092, 1098, 1106, 1153, 1271, 1280, 1284, 1355, 1374, 1407, 1429, 1466, 1470, 1481, 1493, 1541, 1555, 1733, 1746, 1749, 3060, 3075, 3115, 3139, 3145, 3152, 3176, 3628, 3644
Zero-point energy: 420 kJ/mol
Entropy at 298.15 K (vibrations below 60 cm^-1 counted as 60): 488.6 J/(mol K)
Rotational constants (GHz): 1.546, 0.456, 0.401

### C=C(CO/C=C\c1cccs1)N(C)C, C11H15NOS

Frequencies (harmonic, cm-1): 17, 24, 57, 68, 106, 120, 196, 207, 238, 245, 252, 270, 340, 352, 432, 435, 468, 504, 539, 548, 604, 633, 697, 701, 730, 749, 760, 768, 819, 822, 847, 870, 916, 919, 942, 987, 1035, 1056, 1065, 1086, 1093, 1119, 1126, 1152, 1171, 1236, 1258, 1280, 1288, 1316, 1377, 1392, 1420, 1437, 1445, 1459, 1479, 1486, 1495, 1498, 1507, 1518, 1534, 1562, 1668, 1694, 2980, 3000, 3057, 3088, 3100, 3123, 3135, 3157, 3173, 3176, 3199, 3216, 3248, 3257, 3266
Zero-point energy: 632 kJ/mol
Entropy at 298.15 K (vibrations below 60 cm^-1 counted as 60): 504.8 J/(mol K)
Rotational constants (GHz): 1.211, 0.304, 0.282